Calculated acidities (gas phase, 298.15 K, from a machine-learned potential, ±0.02 eV)

CCOc1nonc1O:

| ion formed | atom | deprotonation enthalpy (eV) |
| --- | --- | --- |
| CCOc1nonc1[O-] | O | 14.473 |

CCOc1scc2c(OC(CNC(C)=O)OC)cc(O)c(CC)c12:

| ion formed | atom | deprotonation enthalpy (eV) |
| --- | --- | --- |
| CCOc1scc2c(OC(C[N-]C(C)=O)OC)cc(O)c(CC)c12 | N | 14.887 |
| [CH2-]C(=O)NCC(OC)Oc1cc(O)c(CC)c2c(OCC)scc12 | C | 15.563 |

CCP(C)c1ccc(O)cc1S:

| ion formed | atom | deprotonation enthalpy (eV) |
| --- | --- | --- |
| CCP(C)c1ccc(O)cc1[S-] | S | 14.487 |
| CCP(C)c1ccc([O-])cc1S | O | 14.689 |

CCP(C)c1nn[nH]n1:

| ion formed | atom | deprotonation enthalpy (eV) |
| --- | --- | --- |
| CCP(C)c1nn[n-]n1 | N | 14.226 |

CCP(C)c1nonc1C(=O)c1ccc(O)cn1:

| ion formed | atom | deprotonation enthalpy (eV) |
| --- | --- | --- |
| CCP(C)c1nonc1C(=O)c1ccc([O-])cn1 | O | 13.886 |